# Bond strengths of [N-]=[N+]=NC=CS (computed, gas phase, 298.15 K, from a machine-learned potential, ±0.018 eV)

bond	radicals formed	bond dissociation enthalpy (eV)
S-H	[N-]=[N+]=NC=C[S] + [H]	3.370
C-N	[N]=[N+]=[N-] + [CH]=CS	3.784
C-S	[CH]=CN=[N+]=[N-] + [SH]	3.871
C-H	[N-]=[N+]=NC=[C]S + [H]	4.683
C-H	[N-]=[N+]=N[C]=CS + [H]	4.760